Heats of reaction, calculated (gas phase, 298.15 K, machine-learned potential, ±3 kJ/mol):

reaction: ΔH (kJ/mol) | Gibbs energy of reaction (kJ/mol) | log10 K
- C=Cc1c[nH]c(C(C)=O)n1 + ClCl -> C=Cc1c[nH]c(C(=O)CCl)n1 + Cl: -99.5 | -96.2 | 16.9
- C=Cc1c[nH]c(C(C)=O)n1 + C -> C=Cc1c[nH]c(C=O)n1 + CC: 46.0 | 44.9 | -7.9
- C=Cc1c[nH]c(C(C)=O)n1 + [H][H] -> CCc1c[nH]c(C(C)=O)n1: -116.7 | -82.0 | 14.4
- C=Cc1c[nH]c(C(C)=O)n1 + O[N+](=O)[O-] -> C=Cc1nc(C(C)=O)[nH]c1[N+](=O)[O-] + O: -110.6 | -104.3 | 18.3
- C=Cc1c[nH]c(C(C)C)n1 + C=CC=C -> CC(C)c1nc(C2CC=CCC2)c[nH]1: -155.5 | -94.7 | 16.6
- C=Cc1c[nH]c(C(C)C)n1 + ClCl -> C=Cc1c[nH]c(C(C)CCl)n1 + Cl: -123.2 | -120.0 | 21.0
- C=Cc1c[nH]c(C(C)C)n1 + C -> C=C + Cc1c[nH]c(C(C)C)n1: 32.1 | 26.7 | -4.7
- C=Cc1c[nH]c(C(C)C)n1 + ClCl -> C=Cc1c[nH]c(C(C)(C)Cl)n1 + Cl: -137.8 | -132.8 | 23.3
- C=Cc1c[nH]c(C(N)=O)n1 + C -> C=C + Cc1c[nH]c(C(N)=O)n1: 29.9 | 24.6 | -4.3
- C=Cc1c[nH]c(C(N)=O)n1 + O -> CC(O)c1c[nH]c(C(N)=O)n1: -38.3 | 7.8 | -1.4
- C=Cc1c[nH]c(C(N)=O)n1 + [H][H] -> CCc1c[nH]c(C(N)=O)n1: -116.7 | -82.0 | 14.4
- C=Cc1c[nH]c(C(N)=O)n1 + O[N+](=O)[O-] -> C=Cc1nc(C(N)=O)[nH]c1[N+](=O)[O-] + O: -111.2 | -105.1 | 18.4
- C=Cc1c[nH]c(C=C)n1 + [H][H] -> C=Cc1nc(CC)c[nH]1: -115.5 | -81.1 | 14.2
- C=Cc1c[nH]c(C=C)n1 + O -> C=Cc1nc(CCO)c[nH]1: -37.5 | 10.1 | -1.8
- C=Cc1c[nH]c(C=C)n1 + BrBr -> C=Cc1nc(C(Br)CBr)c[nH]1: -112.0 | -65.1 | 11.4
- C=Cc1c[nH]c(C=C)n1 + [H][H] -> C=Cc1c[nH]c(CC)n1: -117.1 | -81.6 | 14.3
- C=Cc1c[nH]c(CC)n1 + O[N+](=O)[O-] -> C=Cc1nc(CC)[nH]c1[N+](=O)[O-] + O: -125.8 | -119.2 | 20.9
- C=Cc1c[nH]c(CC)n1 + Cl -> CCc1nc(C(C)Cl)c[nH]1: -59.6 | -15.1 | 2.6
- C=Cc1c[nH]c(CC)n1 + Br -> CCc1nc(CCBr)c[nH]1: -62.4 | -19.9 | 3.5
- C=Cc1c[nH]c(CC)n1 + ClCl -> C=Cc1c[nH]c(C(C)Cl)n1 + Cl: -127.2 | -123.1 | 21.6
- C=Cc1c[nH]c(CO)n1 + C=CC=C -> OCc1nc(C2CC=CCC2)c[nH]1: -155.5 | -95.0 | 16.6
- C=Cc1c[nH]c(CO)n1 + Br -> OCc1nc(CCBr)c[nH]1: -62.5 | -19.3 | 3.4
- C=Cc1c[nH]c(CO)n1 + Cl -> CC(Cl)c1c[nH]c(CO)n1: -59.0 | -14.4 | 2.5
- C=Cc1c[nH]c(CO)n1 + ClCl -> C=Cc1c[nH]c(C(O)Cl)n1 + Cl: -139.2 | -135.2 | 23.7
- C=Cc1c[nH]c(Cc2ccccc2)n1 + C -> C=C + Cc1c[nH]c(Cc2ccccc2)n1: 32.2 | 26.5 | -4.6
- C=Cc1c[nH]c(Cc2ccccc2)n1 + Br -> CC(Br)c1c[nH]c(Cc2ccccc2)n1: -66.9 | -21.5 | 3.8
- C=Cc1c[nH]c(Cc2ccccc2)n1 + C -> C=Cc1c[nH]c(C)n1 + Cc1ccccc1: 13.6 | -2.0 | 0.4
- C=Cc1c[nH]c(Cc2ccccc2)n1 + O[N+](=O)[O-] -> C=Cc1c[nH]c(Cc2cccc([N+](=O)[O-])c2)n1 + O: -126.4 | -119.2 | 20.9
- C=Cc1c[nH]c(Cl)n1 + Cl -> CC(Cl)c1c[nH]c(Cl)n1: -58.8 | -14.3 | 2.5
- C=Cc1c[nH]c(Cl)n1 + Cl -> ClCCc1c[nH]c(Cl)n1: -53.6 | -9.9 | 1.7
- C=Cc1c[nH]c(Cl)n1 + C -> C=C + Cc1c[nH]c(Cl)n1: 30.6 | 25.3 | -4.4
- C=Cc1c[nH]c(Cl)n1 + O -> CC(O)c1c[nH]c(Cl)n1: -39.4 | 6.5 | -1.1
- C=Cc1c[nH]c(F)n1 + Cl -> Fc1nc(CCCl)c[nH]1: -52.8 | -9.6 | 1.7
- C=Cc1c[nH]c(F)n1 + Cl -> CC(Cl)c1c[nH]c(F)n1: -54.4 | -10.8 | 1.9
- C=Cc1c[nH]c(F)n1 + O[N+](=O)[O-] -> C=Cc1nc(F)[nH]c1[N+](=O)[O-] + O: -117.3 | -111.0 | 19.4
- C=Cc1c[nH]c(F)n1 + O -> OCCc1c[nH]c(F)n1: -34.5 | 12.9 | -2.3
- C=Cc1c[nH]c(NC(C)=O)n1 + Cl -> CC(=O)Nc1nc(CCCl)c[nH]1: -52.5 | -9.5 | 1.7
- C=Cc1c[nH]c(NC(C)=O)n1 + Cl -> CC(=O)Nc1nc(C(C)Cl)c[nH]1: -57.7 | -13.1 | 2.3
- C=Cc1c[nH]c(NC(C)=O)n1 + O -> CC(=O)Nc1nc(CCO)c[nH]1: -35.9 | 12.2 | -2.1
- C=Cc1c[nH]c(NC(C)=O)n1 + C=CC=C -> CC(=O)Nc1nc(C2CC=CCC2)c[nH]1: -154.9 | -93.7 | 16.4
- C=Cc1c[nH]c(O)n1 + O -> CC(O)c1c[nH]c(O)n1: -38.0 | 7.7 | -1.3
- C=Cc1c[nH]c(O)n1 + Cl -> Oc1nc(CCCl)c[nH]1: -51.7 | -9.9 | 1.7
- C=Cc1c[nH]c(O)n1 + [H][H] -> CCc1c[nH]c(O)n1: -114.1 | -79.5 | 13.9
- C=Cc1c[nH]c(O)n1 + O[N+](=O)[O-] -> C=Cc1nc(O)[nH]c1[N+](=O)[O-] + O: -123.8 | -117.3 | 20.6
- C=Cc1c[nH]c(OC(C)=O)n1 + [H][H] -> CCc1c[nH]c(OC(C)=O)n1: -115.2 | -80.8 | 14.2
- C=Cc1c[nH]c(OC(C)=O)n1 + BrBr -> CC(=O)Oc1nc(C(Br)CBr)c[nH]1: -111.4 | -63.8 | 11.2
- C=Cc1c[nH]c(OC(C)=O)n1 + C -> C=C + CC(=O)Oc1nc(C)c[nH]1: 31.6 | 26.0 | -4.6
- C=Cc1c[nH]c(OC(C)=O)n1 + Cl -> CC(=O)Oc1nc(C(C)Cl)c[nH]1: -58.6 | -13.9 | 2.4